## Conformers, computed (isolated molecules, atoms numbered as in the SMILES, hydrogens last, ±0.1 kcal/mol)

### C=C[C@]1(Cl)CCCN[C@@H]1OCC

conformer	shape	ΔE (kcal/mol)
1	C1-C2-C3-Cl4 118°; N8-C9-O10-C11 66°; C9-O10-C11-C12 179°; C2 on C3 equatorial; Cl4 on C3 axial; O10 on C9 axial	0.00
2	C1-C2-C3-Cl4 -116°; N8-C9-O10-C11 69°; C9-O10-C11-C12 -180°; C2 on C3 equatorial; Cl4 on C3 axial; O10 on C9 axial	1.07
3	C1-C2-C3-Cl4 112°; N8-C9-O10-C11 74°; C9-O10-C11-C12 179°; C2 on C3 axial; Cl4 on C3 equatorial; O10 on C9 equatorial	1.13
4	C1-C2-C3-Cl4 116°; N8-C9-O10-C11 66°; C9-O10-C11-C12 173°; C2 on C3 equatorial; Cl4 on C3 axial; O10 on C9 axial	1.33
5	C1-C2-C3-Cl4 -108°; N8-C9-O10-C11 77°; C9-O10-C11-C12 -178°; C2 on C3 axial; Cl4 on C3 equatorial; O10 on C9 equatorial	2.53

### O[C@H]([C@H]1CCc2nnc(F)nc21)[C@]12NCCCC[C@@H]1CCO2

conformer	shape	ΔE (kcal/mol)
1	H23-O1-C2-C3 150°; O1-C2-C3-C4 -52°; O1-C2-C13-N14 -47°; hydrogen bond O1-H···N14 2.03 Å	0.00
2	H23-O1-C2-C3 76°; O1-C2-C3-C4 82°; O1-C2-C13-N14 65°	0.02
3	H23-O1-C2-C3 85°; O1-C2-C3-C4 161°; O1-C2-C13-N14 38°; hydrogen bond O1-H···N14 2.04 Å	0.26
4	H23-O1-C2-C3 167°; O1-C2-C3-C4 -52°; O1-C2-C13-N14 -48°; hydrogen bond O1-H···N14 2.03 Å	0.77
5	H23-O1-C2-C3 94°; O1-C2-C3-C4 -41°; O1-C2-C13-N14 43°; hydrogen bond O1-H···N14 2.07 Å	1.11

### O[C@H]([C@H]1CCc2nnc(F)nc21)[C@@]12NCCCC[C@@H]1CCO2

conformer	shape	ΔE (kcal/mol)
1	H23-O1-C2-C3 -177°; O1-C2-C3-C4 -47°; O1-C2-C13-N14 59°	0.00
2	H23-O1-C2-C3 75°; O1-C2-C3-C4 25°; O1-C2-C13-N14 164°; hydrogen bond O1-H···O22 2.13 Å; hydrogen bond N14-H···N11 2.10 Å	3.99
3	H23-O1-C2-C3 -77°; O1-C2-C3-C4 -61°; O1-C2-C13-N14 173°	5.14
4	H23-O1-C2-C3 80°; O1-C2-C3-C4 -55°; O1-C2-C13-N14 162°; hydrogen bond O1-H···O22 2.14 Å	5.41
5	H23-O1-C2-C3 48°; O1-C2-C3-C4 -179°; O1-C2-C13-N14 -154°; hydrogen bond O1-H···N11 2.00 Å	5.89